# Reaction thermochemistry, computed (gas phase, 298.15 K, from a machine-learned potential, ±0.7 kcal/mol)

reaction: ΔH (kcal/mol)
C#CC1CC(S(C)(=O)=O)CCC1=O + [H][H] (hydrogen) = C=CC1CC(S(C)(=O)=O)CCC1=O: -40.7
C#CC1CC(S(C)(=O)=O)CCC1=O + ClCl (chlorine) = C#CC1CC(S(=O)(=O)CCl)CCC1=O + Cl (hydrogen chloride): -21.6
C#CC1CC(S(C)(=O)=O)CCC1=O + O (water) = C#CC1CC(S(C)(=O)=O)CCC1(O)O: -9.2
C#CC1CC(S(C)(=O)=O)CCC1=O + [H][H] (hydrogen) = C#CC1CC(S(C)(=O)=O)CCC1O: -18.4